## Computed enthalpies of isomers (gas phase, 298.15 K)

### C6H9F3O4 (±1 kJ/mol)

isomer: enthalpy above the lowest of these (kJ/mol)
- O[C@@H](C[C@H]1CO1)[C@@H](O)OC(F)(F)F: 1.8
- O[C@@H](C[C@@H]1CO1)[C@@H](O)OC(F)(F)F: 1.6
- O[C@H](C[C@@H]1CO1)[C@@H](O)OC(F)(F)F: 1.3
- O[C@H](C[C@H]1CO1)[C@@H](O)OC(F)(F)F: 0.0

### C8H10N2O (±2 kJ/mol)

- CN(C)c1ccc(C=O)nc1: 151.4
- NC(=O)NCc1ccccc1: 0.0

### C16H19F3N2O2 (±1.4 kJ/mol)

- CC(=O)C[C@@H](C)N(N)C#Cc1cc(C)cc([C@@H](O)C(F)(F)F)c1: 1.3
- CC(=O)C[C@@H](C)N(N)C#Cc1cc(C)cc([C@H](O)C(F)(F)F)c1: 0.0

### C7H8N2 (±0.8 kJ/mol)

- N/N=C\c1ccccc1: 10.9
- N/N=C/c1ccccc1: 0.0

### C9H8O5 (±1 kJ/mol)

- O=C(O)CC(=O)/C=C(/O)c1ccco1: 41.2
- O=C(O)CC(=O)/C=C(\O)c1ccco1: 0.0

### C8H8O2 (±0.8 kJ/mol)

- C/C(C=O)=C/c1ccco1: 13.3
- C/C(C=O)=C\c1ccco1: 0.0

### C4H6FN3O2S (±2 kJ/mol)

- CS(=O)(=O)Cn1cnnc1F: 90.6
- Cc1nc(S(N)(=O)=O)[nH]c1F: 0.0

### C17H24F2N4 (±1.4 kJ/mol)

- C=CN(C)c1cncnc1[C@@H](C)N1CCCC[C@]1(C=C)C(F)F: 4.1
- C=CN(C)c1cncnc1[C@@H](C)N1CCCC[C@@]1(C=C)C(F)F: 0.0